## Calculated enthalpies of isomers (isolated molecules, 298.15 K)

### C8H6F3NO2 (±0.03 eV)

isomer,enthalpy above the lowest of these (eV)
O=C(O)Cc1ncccc1C(F)(F)F,0.000
C=C/C=C(\CC#N)C(=O)OC(F)(F)F,1.471

### C16H21F3N2O3 (±0.015 eV)

isomer,enthalpy above the lowest of these (eV)
FC(F)(F)O[C@H]1O[C@H]2CC[C@@H](Oc3cn[nH]c3)[C@]23CCCCC[C@H]13,0.000
FC(F)(F)O[C@H]1O[C@H]2CC[C@@H](Oc3cn[nH]c3)[C@]23CCCCC[C@@H]13,0.127
FC(F)(F)O[C@H]1O[C@H]2CC[C@@H](Oc3cn[nH]c3)[C@@]23CCCCC[C@@H]13,0.869

### C6H8N2O2 (±0.009 eV)

isomer,enthalpy above the lowest of these (eV)
N#CCC/N=C/CC(=O)O,0.000
N#CCC/N=C\CC(=O)O,0.148

### C5H9BO3 (±0.008 eV)

isomer,enthalpy above the lowest of these (eV)
C=C(/C=C/B(O)O)OC,0.000
C=C(/C=C\B(O)O)OC,0.107